Calculated torsional profiles (isolated molecules, the rest relaxed at each angle, atoms numbered as in the SMILES, hydrogens last, from a machine-learned potential, ±0.004 eV)

C[C@@H](C=O)C(C)(C)C:

C1-C2-C3-O4 angle (degrees): torsional energy (eV)
0: 0.003
30: 0.001
60: 0.044
90: 0.047
120: 0.021
150: 0.050
180: 0.073
210: 0.015
240: 0.008
270: 0.023
300: 0.055
330: 0.038

N#C[C@@H](CBr)c1ccc(Cl)cc1:

C2-C3-C6-C7 angle (degrees): torsional energy (eV)
0: 0.100
30: 0.116
60: 0.087
90: 0.062
120: 0.015
150: 0.008
180: 0.101
210: 0.115
240: 0.087
270: 0.064
300: 0.013
330: 0.011

FCCc1ccco1:

F1-C2-C3-C4 angle (degrees): torsional energy (eV)
0: 0.238
30: 0.127
60: 0.015
90: 0.062
120: 0.140
150: 0.063
180: 0.000
210: 0.063
240: 0.140
270: 0.062
300: 0.015
330: 0.127

FC(F)[C@@H]1C=N1:

F1-C2-C4-C5 angle (degrees): torsional energy (eV)
0: 0.048
30: 0.052
60: 0.114
90: 0.124
120: 0.050
150: 0.006
180: 0.022
210: 0.028
240: 0.001
270: 0.016
300: 0.076
330: 0.088